Bond lengths and angles of C=C(C)CC(=O)N(C)CB(O)O (computed, isolated molecules, atoms numbered as in the SMILES, hydrogens last)

| bond | length (Å) |
| --- | --- |
| C1=C2 | 1.334 |
| C2-C3 | 1.499 |
| C2-C4 | 1.508 |
| C4-C5 | 1.519 |
| C5=O6 | 1.237 |
| C5-N7 | 1.345 |
| N7-C8 | 1.450 |
| N7-C9 | 1.473 |
| C9-B10 | 1.593 |
| B10-O11 | 1.364 |
| B10-O12 | 1.351 |

| angle | value (degrees) |
| --- | --- |
| C1-C2-C3 | 122.5 |
| C1-C2-C4 | 121.6 |
| C3-C2-C4 | 115.9 |
| C2-C4-C5 | 112.1 |
| C4-C5-O6 | 119.7 |
| C4-C5-N7 | 119.2 |
| O6-C5-N7 | 121.1 |
| C5-N7-C8 | 125.3 |
| C5-N7-C9 | 118.6 |
| C8-N7-C9 | 116.0 |
| N7-C9-B10 | 113.7 |
| C9-B10-O11 | 117.9 |
| C9-B10-O12 | 121.9 |
| O11-B10-O12 | 120.2 |